## Reaction enthalpies from bond strengths, computed (isolated molecules, 298.15 K, bond dissociation enthalpies in kJ/mol, ±2 kJ/mol)

O=Cc1cnc(Cl)nc1 + CCl -> Cc1ncc(C=O)cn1 + ClCl; broken C-Cl in O=Cc1cnc(Cl)nc1 391.5, C-Cl in CCl 349.7; formed C-C in Cc1ncc(C=O)cn1 434.2, Cl-Cl in ClCl 242.0; ΔH 741.2 - 676.2 = 65.0 kJ/mol

O=Cc1cnc([N+](=O)[O-])nc1 + CCl -> C + O=Cc1cnc([N+](=O)[O-])nc1Cl; broken H-C in O=Cc1cnc([N+](=O)[O-])nc1 453.1, C-Cl in CCl 349.7; formed H-C in C 438.0, C-Cl in O=Cc1cnc([N+](=O)[O-])nc1Cl 382.6; ΔH 802.8 - 820.6 = -17.8 kJ/mol

O=Cc1ncc(C2CC2)cn1 + C -> CC(=O)c1ncc(C2CC2)cn1 + [H][H]; broken C-H in O=Cc1ncc(C2CC2)cn1 384.2, C-H in C 438.0; formed C-C in CC(=O)c1ncc(C2CC2)cn1 362.3, H-H in [H][H] 435.4; ΔH 822.2 - 797.7 = 24.5 kJ/mol